## Bond strengths, computed (isolated molecules, 298.15 K, some bonds left out, machine-learned potential, ±2 kJ/mol)

### CC(=O)ON1CCOC(C(C)(C)C)C1

| bond | radicals formed | bond dissociation enthalpy (kJ/mol) |
| --- | --- | --- |
| C-C | methyl radical, [CH3] + CC(C)(C)C1CN(O[C]=O)CCO1 | 384 |
| C-O | acetyl radical, C[C]=O + CC(C)(C)C1CN([O])CCO1 | 280 |
| N-O | CC([O])=O + CC(C)(C)C1C[N]CCO1 | 227 |
| C-C | CC(=O)ON1C[CH]OCC1 + tert-butyl radical, C[C](C)C | 358 |
| C-C | C[C](C)C1CN(OC(C)=O)CCO1 + methyl radical, [CH3] | 365 |
| C-H | [CH2]C(=O)ON1CCOC(C(C)(C)C)C1 + hydrogen atom, [H] | 412 |
| C-H | CC(=O)ON1[CH]COC(C(C)(C)C)C1 + hydrogen atom, [H] | 404 |
| C-H | CC(=O)ON1C[CH]OC(C(C)(C)C)C1 + hydrogen atom, [H] | 413 |
| C-H | CC(=O)ON1CCO[C](C(C)(C)C)C1 + hydrogen atom, [H] | 402 |
| C-H | [CH2]C(C)(C)C1CN(OC(C)=O)CCO1 + hydrogen atom, [H] | 427 |
| C-H | CC(=O)ON1[CH]C(C(C)(C)C)OCC1 + hydrogen atom, [H] | 401 |

### CC(C)(C)c1ccc2c(Br)c[nH]c2c1

| bond | radicals formed | bond dissociation enthalpy (kJ/mol) |
| --- | --- | --- |
| C-C | methyl radical, [CH3] + C[C](C)c1ccc2c(Br)c[nH]c2c1 | 316 |
| C-C | tert-butyl radical, C[C](C)C + Brc1c[nH]c2c[c]ccc12 | 413 |
| C-Br | CC(C)(C)c1ccc2[c]c[nH]c2c1 + bromine atom, [Br] | 368 |
| C-H | [CH2]C(C)(C)c1ccc2c(Br)c[nH]c2c1 + hydrogen atom, [H] | 428 |
| C-H | CC(C)(C)c1[c]cc2c(Br)c[nH]c2c1 + hydrogen atom, [H] | 468 |
| C-H | CC(C)(C)c1c[c]c2c(Br)c[nH]c2c1 + hydrogen atom, [H] | 476 |
| C-H | CC(C)(C)c1ccc2c(Br)[c][nH]c2c1 + hydrogen atom, [H] | 505 |
| N-H | CC(C)(C)c1ccc2c(c1)[N]C=C2Br + hydrogen atom, [H] | 370 |
| C-H | CC(C)(C)c1[c]c2[nH]cc(Br)c2cc1 + hydrogen atom, [H] | 470 |

### Nc1csc(CO)n1

| bond | radicals formed | bond dissociation enthalpy (kJ/mol) |
| --- | --- | --- |
| C-N | amino radical, [NH2] + OCc1n[c]cs1 | 450 |
| C-C | Nc1cs[c]n1 + [CH2]O | 422 |
| C-O | [CH2]c1nc(N)cs1 + hydroxyl radical, [OH] | 328 |
| N-H | [NH]c1csc(CO)n1 + hydrogen atom, [H] | 370 |
| C-H | Nc1[c]sc(CO)n1 + hydrogen atom, [H] | 481 |
| C-H | Nc1csc([CH]O)n1 + hydrogen atom, [H] | 326 |
| O-H | Nc1csc(C[O])n1 + hydrogen atom, [H] | 443 |

### CC(=O)NCC(C)(C)C(C)=O

| bond | radicals formed | bond dissociation enthalpy (kJ/mol) |
| --- | --- | --- |
| C-C | methyl radical, [CH3] + CC(=O)C(C)(C)CN[C]=O | 370 |
| C-N | acetyl radical, C[C]=O + CC(=O)C(C)(C)C[NH] | 412 |
| C-N | CC([NH])=O + [CH2]C(C)(C)C(C)=O | 413 |
| C-C | [CH2]NC(C)=O + C[C](C)C(C)=O | 310 |
| C-C | C[C](CNC(C)=O)C(C)=O + methyl radical, [CH3] | 334 |
| C-C | C[C](C)CNC(C)=O + acetyl radical, C[C]=O | 346 |
| C-C | CC(=O)NCC(C)(C)[C]=O + methyl radical, [CH3] | 352 |
| C-H | [CH2]C(=O)NCC(C)(C)C(C)=O + hydrogen atom, [H] | 412 |
| N-H | CC(=O)[N]CC(C)(C)C(C)=O + hydrogen atom, [H] | 457 |
| C-H | CC(=O)N[CH]C(C)(C)C(C)=O + hydrogen atom, [H] | 392 |
| C-H | [CH2]C(C)(CNC(C)=O)C(C)=O + hydrogen atom, [H] | 425 |
| C-H | [CH2]C(=O)C(C)(C)CNC(C)=O + hydrogen atom, [H] | 402 |

### C=CCC(=O)C=CCC#N

| bond | radicals formed | bond dissociation enthalpy (kJ/mol) |
| --- | --- | --- |
| C-C | vinyl radical, [CH]=C + [CH2]C(=O)C=CCC#N | 391 |
| C-C | allyl radical, [CH2]C=C + N#CCC=C[C]=O | 290 |
| C-C | C=CC[C]=O + [CH]=CCC#N | 406 |
| C-C | [CH]=CC(=O)CC=C + [CH2]C#N | 392 |
| C-C | [CH2]C=CC(=O)CC=C + [C]#N | 428 |
| C-H | [CH]=CCC(=O)C=CCC#N + hydrogen atom, [H] | 468 |
| C-H | C=[C]CC(=O)C=CCC#N + hydrogen atom, [H] | 453 |
| C-H | C=C[CH]C(=O)C=CCC#N + hydrogen atom, [H] | 333 |
| C-H | C=CCC(=O)[C]=CCC#N + hydrogen atom, [H] | 465 |
| C-H | C=CCC(=O)C=[C]CC#N + hydrogen atom, [H] | 462 |
| C-H | C=CCC(=O)C=C[CH]C#N + hydrogen atom, [H] | 334 |

### OCCCCC(F)(F)F

| bond | radicals formed | bond dissociation enthalpy (kJ/mol) |
| --- | --- | --- |
| C-O | hydroxyl radical, [OH] + [CH2]CCCC(F)(F)F | 394 |
| C-C | [CH2]O + [CH2]CCC(F)(F)F | 362 |
| C-C | [CH2]CO + [CH2]CC(F)(F)F | 378 |
| C-C | [CH2]CCO + [CH2]C(F)(F)F | 390 |
| C-C | [CH2]CCCO + F[C](F)F | 427 |
| C-F | OCCCC[C](F)F + fluorine atom, [F] | 535 |
| O-H | [O]CCCCC(F)(F)F + hydrogen atom, [H] | 439 |
| C-H | O[CH]CCCC(F)(F)F + hydrogen atom, [H] | 396 |
| C-H | OC[CH]CCC(F)(F)F + hydrogen atom, [H] | 419 |
| C-H | OCC[CH]CC(F)(F)F + hydrogen atom, [H] | 416 |
| C-H | OCCC[CH]C(F)(F)F + hydrogen atom, [H] | 427 |

### C#Cc1cccc2c(C(C)C)c(N(C)C)sc12

| bond | radicals formed | bond dissociation enthalpy (kJ/mol) |
| --- | --- | --- |
| C-C | [C]#C + CC(C)c1c(N(C)C)sc2[c]cccc12 | 590 |
| C-C | C#Cc1cccc2[c]c(N(C)C)sc12 + isopropyl radical, C[CH]C | 426 |
| C-C | C#Cc1cccc2c([CH]C)c(N(C)C)sc12 + methyl radical, [CH3] | 317 |
| C-N | C#Cc1cccc2c(C(C)C)[c]sc12 + C[N]C | 408 |
| C-N | C#Cc1cccc2c(C(C)C)c([N]C)sc12 + methyl radical, [CH3] | 249 |
| C-H | C#Cc1[c]ccc2c(C(C)C)c(N(C)C)sc12 + hydrogen atom, [H] | 478 |
| C-H | C#Cc1c[c]cc2c(C(C)C)c(N(C)C)sc12 + hydrogen atom, [H] | 473 |
| C-H | C#Cc1cc[c]c2c(C(C)C)c(N(C)C)sc12 + hydrogen atom, [H] | 466 |
| C-H | C#Cc1cccc2c([C](C)C)c(N(C)C)sc12 + hydrogen atom, [H] | 371 |
| C-H | C#Cc1cccc2c(C([CH2])C)c(N(C)C)sc12 + hydrogen atom, [H] | 421 |
| C-H | C#Cc1cccc2c(C(C)C)c(N([CH2])C)sc12 + hydrogen atom, [H] | 388 |

### CC(=O)NC1CC([N+](=O)[O-])OC1=O

| bond | radicals formed | bond dissociation enthalpy (kJ/mol) |
| --- | --- | --- |
| C-C | methyl radical, [CH3] + O=[C]NC1CC([N+](=O)[O-])OC1=O | 378 |
| C-N | acetyl radical, C[C]=O + [NH]C1CC([N+](=O)[O-])OC1=O | 403 |
| C-N | CC([NH])=O + O=C1[CH]CC([N+](=O)[O-])O1 | 380 |
| C-H | [CH2]C(=O)NC1CC([N+](=O)[O-])OC1=O + hydrogen atom, [H] | 411 |
| N-H | CC(=O)[N]C1CC([N+](=O)[O-])OC1=O + hydrogen atom, [H] | 453 |
| C-H | CC(=O)N[C]1CC([N+](=O)[O-])OC1=O + hydrogen atom, [H] | 350 |
| C-H | CC(=O)NC1[CH]C([N+](=O)[O-])OC1=O + hydrogen atom, [H] | 425 |
| C-H | CC(=O)NC1C[C]([N+](=O)[O-])OC1=O + hydrogen atom, [H] | 404 |
| C-N | CC(=O)NC1C[CH]OC1=O + O=[N+][O-] | 243 |